Interaction energies, calculated (gas phase, molecules kept rigid in the shapes that they have in contact, zero with the same shapes far apart, ±0.1 kcal/mol)

**CS[C@@H](C)Br and N#Cc1ccccc1, S···C**

distance (Å): energy (kcal/mol)
- 3.32: -3.2
- 3.52: -5.2
- 3.72: -5.6
- 3.92: -5.4
- 4.12: -4.8
- 4.42: -3.8
- 4.72: -2.9
- 5.22: -1.8
- 5.72: -1.2
- 6.72: -0.5
- 7.72: -0.3
- 9.72: -0.1

**C[C@@H](C[SiH3])N=O and Br, O···Br**

- 3.08: -2.1
- 3.28: -3.9
- 3.48: -4.3
- 3.68: -4.1
- 3.88: -3.6
- 4.18: -2.8
- 4.48: -2.0
- 4.98: -1.2
- 5.48: -0.7
- 6.48: -0.3
- 7.48: -0.1
- 9.48: 0.0

**NC(N)=[NH2+] and OO, H···O**

- 1.54: -9.3
- 1.74: -16.1
- 1.94: -17.6
- 2.14: -16.8
- 2.34: -15.2
- 2.64: -12.6
- 2.94: -10.3
- 3.44: -7.6
- 3.94: -5.9
- 4.94: -3.8
- 5.94: -2.6
- 7.94: -1.5

**N=C(N)CC=O and C1CCOC1, H···O**

- 1.63: -2.9
- 1.83: -5.8
- 2.03: -6.5
- 2.23: -6.1
- 2.43: -5.4
- 2.73: -4.2
- 3.03: -3.2
- 3.53: -2.0
- 4.03: -1.3
- 5.03: -0.5
- 6.03: -0.2
- 8.03: -0.1

**O/N=C(/Cl)CS and N#Cc1ccccc1, H···N**

- 1.52: -3.9
- 1.72: -8.5
- 1.92: -9.5
- 2.12: -9.0
- 2.32: -7.9
- 2.62: -6.2
- 2.92: -4.7
- 3.42: -3.0
- 3.92: -2.0
- 4.92: -0.9
- 5.92: -0.5
- 7.92: -0.2

**NC[C@@H]1N[C@@H]1Cl and Nc1ccccc1, N···H**

- 1.75: -3.2
- 1.95: -6.5
- 2.15: -7.2
- 2.35: -6.8
- 2.55: -6.0
- 2.85: -4.6
- 3.15: -3.5
- 3.65: -2.1
- 4.15: -1.3
- 5.15: -0.6
- 6.15: -0.3
- 8.15: -0.1